## Bond dissociation enthalpy by substituent (calculated, isolated molecules, 298.15 K, ±0.5 kcal/mol)

substituent	molecule	product	bond dissociation enthalpy (kcal/mol)
tert-butyl	CSc1ccncc1C(C)(C)C	CSc1ccn[c]c1C(C)(C)C + [H]	104.7
methoxy	COc1cnccc1SC	COc1[c]nccc1SC + [H]	105.1
acetyl	CSc1ccncc1C(C)=O	CSc1ccn[c]c1C(C)=O + [H]	105.1
dimethylamino	CSc1ccncc1N(C)C	CSc1ccn[c]c1N(C)C + [H]	105.8
amino	CSc1ccncc1N	CSc1ccn[c]c1N + [H]	106.2
isopropyl	CSc1ccncc1C(C)C	CSc1ccn[c]c1C(C)C + [H]	106.4
vinyl	C=Cc1cnccc1SC	C=Cc1[c]nccc1SC + [H]	106.6
carbamoyl	CSc1ccncc1C(N)=O	CSc1ccn[c]c1C(N)=O + [H]	106.9
methyl	CSc1ccncc1C	CSc1ccn[c]c1C + [H]	106.9
H	CSc1ccncc1	CSc1c[c]ncc1 + [H]	106.9
cyclopropyl	CSc1ccncc1C1CC1	CSc1ccn[c]c1C1CC1 + [H]	107.0
ethyl	CCc1cnccc1SC	CCc1[c]nccc1SC + [H]	107.1
phenyl	CSc1ccncc1-c1ccccc1	CSc1ccn[c]c1-c1ccccc1 + [H]	107.2
aminomethyl	CSc1ccncc1CN	CSc1ccn[c]c1CN + [H]	107.2
carboxy	CSc1ccncc1C(=O)O	CSc1ccn[c]c1C(=O)O + [H]	107.3
acetamido	CSc1ccncc1NC(C)=O	CSc1ccn[c]c1NC(C)=O + [H]	107.3
benzyl	CSc1ccncc1Cc1ccccc1	CSc1ccn[c]c1Cc1ccccc1 + [H]	107.3
mercapto	CSc1ccncc1S	CSc1ccn[c]c1S + [H]	107.3
hydroxymethyl	CSc1ccncc1CO	CSc1ccn[c]c1CO + [H]	107.6
hydroxy	CSc1ccncc1O	CSc1ccn[c]c1O + [H]	107.9
fluoro	CSc1ccncc1F	CSc1ccn[c]c1F + [H]	107.9
acetoxy	CSc1ccncc1OC(C)=O	CSc1ccn[c]c1OC(C)=O + [H]	108.0
trifluoromethyl	CSc1ccncc1C(F)(F)F	CSc1ccn[c]c1C(F)(F)F + [H]	108.1
ethynyl	C#Cc1cnccc1SC	C#Cc1[c]nccc1SC + [H]	108.1
bromo	CSc1ccncc1Br	CSc1ccn[c]c1Br + [H]	108.3
cyano	CSc1ccncc1C#N	CSc1ccn[c]c1C#N + [H]	108.3
chloro	CSc1ccncc1Cl	CSc1ccn[c]c1Cl + [H]	108.3
methylthio	CSc1ccncc1SC	CSc1[c]nccc1SC + [H]	108.4
methoxycarbonyl	COC(=O)c1cnccc1SC	COC(=O)c1[c]nccc1SC + [H]	109.0
nitro	CSc1ccncc1[N+](=O)[O-]	CSc1ccn[c]c1[N+](=O)[O-] + [H]	109.0
formyl	CSc1ccncc1C=O	CSc1ccn[c]c1C=O + [H]	109.1
methylsulfonyl	CSc1ccncc1S(C)(=O)=O	CSc1ccn[c]c1S(C)(=O)=O + [H]	109.4

substituent	molecule	product	bond dissociation enthalpy (kcal/mol)
dimethylamino	COC(=O)c1cnc(N(C)C)nc1	COC(=O)c1[c]nc(N(C)C)nc1 + [H]	106.6
tert-butyl	COC(=O)c1cnc(C(C)(C)C)nc1	COC(=O)c1[c]nc(C(C)(C)C)nc1 + [H]	106.9
isopropyl	COC(=O)c1cnc(C(C)C)nc1	COC(=O)c1[c]nc(C(C)C)nc1 + [H]	107.0
phenyl	COC(=O)c1cnc(-c2ccccc2)nc1	COC(=O)c1[c]nc(-c2ccccc2)nc1 + [H]	107.0
vinyl	C=Cc1ncc(C(=O)OC)cn1	C=Cc1n[c]c(C(=O)OC)cn1 + [H]	107.1
ethyl	CCc1ncc(C(=O)OC)cn1	CCc1n[c]c(C(=O)OC)cn1 + [H]	107.1
methyl	COC(=O)c1cnc(C)nc1	COC(=O)c1[c]nc(C)nc1 + [H]	107.2
aminomethyl	COC(=O)c1cnc(CN)nc1	COC(=O)c1[c]nc(CN)nc1 + [H]	107.2
acetyl	COC(=O)c1cnc(C(C)=O)nc1	COC(=O)c1[c]nc(C(C)=O)nc1 + [H]	107.4
benzyl	COC(=O)c1cnc(Cc2ccccc2)nc1	COC(=O)c1[c]nc(Cc2ccccc2)nc1 + [H]	107.4
methoxy	COC(=O)c1cnc(OC)nc1	COC(=O)c1[c]nc(OC)nc1 + [H]	107.5
amino	COC(=O)c1cnc(N)nc1	COC(=O)c1[c]nc(N)nc1 + [H]	107.5
methylthio	COC(=O)c1cnc(SC)nc1	COC(=O)c1[c]nc(SC)nc1 + [H]	107.5
carbamoyl	COC(=O)c1cnc(C(N)=O)nc1	COC(=O)c1[c]nc(C(N)=O)nc1 + [H]	107.7
methoxycarbonyl	COC(=O)c1cnc(C(=O)OC)nc1	COC(=O)c1[c]nc(C(=O)OC)nc1 + [H]	107.7
H	COC(=O)c1cncnc1	COC(=O)c1[c]ncnc1 + [H]	107.7
ethynyl	C#Cc1ncc(C(=O)OC)cn1	C#Cc1n[c]c(C(=O)OC)cn1 + [H]	107.8
formyl	COC(=O)c1cnc(C=O)nc1	COC(=O)c1[c]nc(C=O)nc1 + [H]	107.9
hydroxymethyl	COC(=O)c1cnc(CO)nc1	COC(=O)c1[c]nc(CO)nc1 + [H]	107.9
acetamido	COC(=O)c1cnc(NC(C)=O)nc1	COC(=O)c1[c]nc(NC(C)=O)nc1 + [H]	108.0
mercapto	COC(=O)c1cnc(S)nc1	COC(=O)c1[c]nc(S)nc1 + [H]	108.0
cyclopropyl	COC(=O)c1cnc(C2CC2)nc1	COC(=O)c1[c]nc(C2CC2)nc1 + [H]	108.0
hydroxy	COC(=O)c1cnc(O)nc1	COC(=O)c1[c]nc(O)nc1 + [H]	108.1
carboxy	COC(=O)c1cnc(C(=O)O)nc1	COC(=O)c1[c]nc(C(=O)O)nc1 + [H]	108.4
bromo	COC(=O)c1cnc(Br)nc1	COC(=O)c1[c]nc(Br)nc1 + [H]	108.5
chloro	COC(=O)c1cnc(Cl)nc1	COC(=O)c1[c]nc(Cl)nc1 + [H]	108.6
acetoxy	COC(=O)c1cnc(OC(C)=O)nc1	COC(=O)c1[c]nc(OC(C)=O)nc1 + [H]	108.6
trifluoromethyl	COC(=O)c1cnc(C(F)(F)F)nc1	COC(=O)c1[c]nc(C(F)(F)F)nc1 + [H]	108.8
methylsulfonyl	COC(=O)c1cnc(S(C)(=O)=O)nc1	COC(=O)c1[c]nc(S(C)(=O)=O)nc1 + [H]	108.9
fluoro	COC(=O)c1cnc(F)nc1	COC(=O)c1[c]nc(F)nc1 + [H]	109.1
nitro	COC(=O)c1cnc([N+](=O)[O-])nc1	COC(=O)c1[c]nc([N+](=O)[O-])nc1 + [H]	109.9
cyano	COC(=O)c1cnc(C#N)nc1	COC(=O)c1[c]nc(C#N)nc1 + [H]	110.0